Calculated heats of reaction (gas phase, 298.15 K, ±2 kJ/mol)

reaction: type; heat of reaction (kJ/mol); Gibbs energy of reaction (kJ/mol)
- O=P(O)(O)CC(F)F + methane, C → CCP(=O)(O)O + FCF: exchange of groups with methane; 29.5; 20.1
- O=P(O)(O)CC(F)F + methane, C → CC(F)F + methylphosphonic acid, CP(=O)(O)O: exchange of groups with methane; -7.3; -17.6
- O=P(O)(O)CCCO + methane, C → CCCP(=O)(O)O + methanol, CO: exchange of groups with methane; 44.3; 24.6
- O=P(O)(O)CCCO + chlorine, ClCl → O=P(O)(O)CCC(O)Cl + hydrogen chloride, Cl: chlorination of a saturated carbon; -138.3; -139.0
- O=P(O)(O)CCCl + methane, C → CCP(=O)(O)O + chloromethane, CCl: exchange of groups with methane; 13.8; 4.3
- O=P(O)(O)CCCl + methane, C → chloroethane, CCCl + methylphosphonic acid, CP(=O)(O)O: exchange of groups with methane; -0.1; -12.3